# Reaction enthalpies from bond strengths (calculated, gas phase, 298.15 K, bond dissociation enthalpies in kJ/mol, machine-learned potential, ±1.9 kJ/mol)

O=C(O)CC(=O)Cl + Br -> O=C(O)CC(=O)Br + Cl; broken C-Cl in O=C(O)CC(=O)Cl 348, Br-H in Br 365; formed C-Br in O=C(O)CC(=O)Br 285, Cl-H in Cl 431; ΔH 713 - 716 = -3 kJ/mol